One bond to hydrogen stretched or pressed: calculated positions (Å) and forces (meV/Å, ±9); atoms in the order of the SMILES, hydrogens last

molecule                 bond    relaxed length (Å)  length (Å)  force on H, away from its neighbour (meV/Å)  energy above the relaxed shape (meV)
CO/C(C[SiH3])=N/C[SiH3]  C4–H13  1.089               0.959       6340                                         362

CO/C(C[SiH3])=N/C[SiH3]

atom  x (Å)   y (Å)   z (Å)   Fx (meV/Å)  Fy (meV/Å)  Fz (meV/Å)
C1    -1.140  0.380   2.642   3           2           -11
O2    0.061   0.650   1.922   33          7           14
C3    0.079   0.233   0.638   -110        -18         -171
C4    1.365   0.626   -0.021  -4379       -162        -4163
Si5   1.245   2.330   -0.812  -62         -11         -48
N6    -0.925  -0.367  0.143   -6          -8          43
C7    -0.878  -0.820  -1.237  17          21          -17
Si8   -0.325  -2.617  -1.272  1           6           -12
H9    -0.975  0.780   3.636   -2          -4          -6
H10   -1.329  -0.691  2.681   1           9           4
H11   -1.988  0.865   2.164   9           -7          5
H12   1.651   -0.103  -0.777  -67         -5          -71
H13   2.055   0.650   0.645   4557        182         4404
H14   2.562   2.704   -1.362  8           3           -2
H15   0.830   3.322   0.195   5           -7          0
H16   0.255   2.304   -1.906  5           13          2
H17   -0.241  -0.210  -1.888  -16         -20         17
H18   -1.887  -0.764  -1.648  4           2           3
H19   1.034   -2.717  -0.700  -3          -1          -1
H20   -0.299  -3.124  -2.661  -1          3           8
H21   -1.247  -3.440  -0.470  1           -7          4